Calculated bonds broken and formed (isolated molecules, 298.15 K, bond dissociation enthalpies in kJ/mol, ±2 kJ/mol):

NC(=O)N1CCC(F)C1 + Cl -> NC(=O)N1CCC(F)C1Cl + [H][H]; broken C-H in NC(=O)N1CCC(F)C1 378.6, Cl-H in Cl 431.1; formed C-Cl in NC(=O)N1CCC(F)C1Cl 328.9, H-H in [H][H] 435.4; ΔH 809.7 - 764.3 = 45.4 kJ/mol

COCC(=N)[SiH3] + [H][H] -> CO + CC(=N)[SiH3]; broken O-C in COCC(=N)[SiH3] 317.0, H-H in [H][H] 435.4; formed O-H in CO 438.1, C-H in CC(=N)[SiH3] 384.7; ΔH 752.4 - 822.8 = -70.4 kJ/mol

FC(F)(F)c1ccc(CCCBr)cc1 + O -> OCCBr + Cc1ccc(C(F)(F)F)cc1; broken C-C in FC(F)(F)c1ccc(CCCBr)cc1 319.8, O-H in O 496.4; formed C-O in OCCBr 389.3, C-H in Cc1ccc(C(F)(F)F)cc1 375.8; ΔH 816.2 - 765.1 = 51.1 kJ/mol

CC(N)(O)CCO + Cl -> CC(N)(O)CCCl + O; broken C-O in CC(N)(O)CCO 403.0, Cl-H in Cl 431.1; formed C-Cl in CC(N)(O)CCCl 352.1, O-H in O 496.4; ΔH 834.1 - 848.5 = -14.4 kJ/mol